## Electron affinities of radicals (computed, gas phase, 298.15 K, ±2 kJ/mol)

radical                         anion                            electron affinity (kJ/mol)
C=C(C)C=C([CH]C#N)C1CC1         C=C(C)C=C([CH-]C#N)C1CC1         178
[CH2]C(=O)C(=C)C1CC1            C=C(C([CH2-])=O)C1CC1            190
C=C(C)C(=Cc1ccc([NH])cc1)C1CC1  C=C(C)C(=Cc1ccc([NH-])cc1)C1CC1  192
C#CCC=C(C([NH])=O)C1CC1         C#CCC=C(C([NH-])=O)C1CC1         297
C=C(B([O])O)C1CC1               C=C(B([O-])O)C1CC1               306
[C]#CCC=C(C(N)=O)C1CC1          [C-]#CCC=C(C(N)=O)C1CC1          333